Conformers of C=CCC(=O)c1cccc(S(C)(=O)=O)c1 (calculated, isolated molecules, atoms numbered as in the SMILES, hydrogens last, machine-learned potential, ±0.004 eV)

conformer  shape                                                                       ΔE (eV)
1          C1-C2-C3-C4 123°; C2-C3-C4-O5 95°; C3-C4-C6-C7 -174°; C9-C10-S11-C12 -89°   0.000
2          C1-C2-C3-C4 120°; C2-C3-C4-O5 99°; C3-C4-C6-C7 176°; C9-C10-S11-C12 87°     0.012
3          C1-C2-C3-C4 -129°; C2-C3-C4-O5 -5°; C3-C4-C6-C7 -176°; C9-C10-S11-C12 -85°  0.017
4          C1-C2-C3-C4 130°; C2-C3-C4-O5 1°; C3-C4-C6-C7 -178°; C9-C10-S11-C12 -86°    0.018